Calculated geometry and vibrations (isolated molecules, Å, at the energy minimum)

OCc1ccc2ccc(O)cc2n1, C10H9NO2

22
OCc1ccc2ccc(O)cc2n1
C 0.3488 1.9303 1.1245
H 1.9104 1.0732 3.2915
C -1.2383 -1.7827 -1.8085
O 3.0068 -0.3843 2.3491
O -1.4817 -2.9276 -2.5012
H 0.5495 2.8342 1.6822
C -0.9006 0.6516 -0.4788
N 0.9876 -0.3436 0.6836
H -2.8966 -0.8459 -2.8041
C -2.1088 -0.7033 -2.0792
H -2.6026 1.3172 -1.6274
C 1.1638 0.7890 1.3196
C -1.9395 0.4866 -1.4256
C -0.0346 -0.4354 -0.2169
H 0.4542 -2.4766 -0.6797
H 2.9858 1.6404 2.0164
H -0.8368 -3.5916 -2.2467
C -0.6790 1.8564 0.2271
C -0.2196 -1.6578 -0.8975
H 2.5487 -0.9638 1.7230
C 2.3088 0.8289 2.3014
H -1.3264 2.7048 0.0472

Vibrational wavenumbers, cm⁻¹: 68, 108, 129, 162, 270, 295, 305, 385, 403, 415, 450, 462, 466, 491, 566, 600, 640, 669, 703, 779, 793, 802, 823, 853, 868, 972, 974, 991, 1003, 1034, 1110, 1134, 1151, 1186, 1218, 1231, 1249, 1264, 1283, 1337, 1345, 1402, 1418, 1465, 1487, 1504, 1516, 1567, 1627, 1654, 1675, 3006, 3033, 3178, 3182, 3183, 3199, 3213, 3678, 3835
Zero-point energy: 4.700 eV
Entropy at 298.15 K (vibrations below 60 cm^-1 counted as 60): 418.6 J/(mol K)
Rotational constants (GHz): 1.714, 0.517, 0.398

C[Si](C)(C)[C@@H]1CC[C@@H](N)C1=O, C8H17NOSi

28
C[Si](C)(C)[C@@H]1CC[C@@H](N)C1=O
H -0.7015 -2.3692 -0.9069
H 2.5959 1.5804 0.4852
H -0.0277 -0.3777 -3.1155
H 2.9315 2.0992 -1.1748
H -1.1715 -2.6372 1.4957
Si 0.9247 0.6570 -1.0668
H 1.2779 0.7369 -3.5152
H 3.3537 0.4678 -0.6522
C -1.3573 -0.5396 1.8360
H -0.3588 2.4458 0.0707
C -1.6302 -1.7819 0.9960
H -0.0687 2.8533 -1.6181
C -0.9091 -1.4743 -0.3242
C 0.9570 -0.0263 -2.8046
H 1.6515 -0.8642 -2.8817
N -1.5147 -0.6842 3.2654
C 0.0902 -0.2256 1.4809
H -1.9383 0.2951 1.4091
O 0.8629 0.3268 2.2312
H -2.6912 -1.9891 0.8668
C -0.3281 2.0378 -0.9410
C 2.6096 1.2598 -0.5567
H -0.8489 -0.0751 3.7276
H -2.4406 -0.4199 3.5668
C 0.3810 -0.7370 0.0920
H -1.3325 1.7011 -1.2026
H 1.2243 -1.4295 0.1784
H -1.5411 -0.8303 -0.9417

Vibrational wavenumbers, cm⁻¹: 42, 49, 100, 130, 152, 166, 171, 177, 181, 206, 214, 231, 248, 284, 314, 375, 478, 532, 574, 627, 680, 691, 693, 706, 714, 758, 778, 807, 848, 866, 867, 882, 894, 935, 983, 994, 1057, 1081, 1130, 1173, 1192, 1202, 1229, 1282, 1288, 1290, 1296, 1314, 1343, 1361, 1402, 1456, 1460, 1462, 1468, 1472, 1478, 1498, 1510, 1647, 1778, 2929, 3025, 3027, 3028, 3029, 3040, 3052, 3106, 3108, 3109, 3109, 3111, 3112, 3114, 3122, 3496, 3601
Zero-point energy: 6.530 eV
Entropy at 298.15 K (vibrations below 60 cm^-1 counted as 60): 491.3 J/(mol K)
Rotational constants (GHz): 1.562, 0.653, 0.559